Reaction enthalpies from bond strengths (calculated, isolated molecules, 298.15 K, bond dissociation enthalpies in kJ/mol, from a machine-learned potential, ±3 kJ/mol)

CC(=O)NCOC(=O)C(N)C#N + N (ammonia) → N#CC(N)N + CC(=O)NCOC=O: ΔH 40 kJ/mol
  broken: C-C in CC(=O)NCOC(=O)C(N)C#N 307, N-H in N (ammonia) 449
  formed: C-N in N#CC(N)N 300, C-H in CC(=O)NCOC=O 416

CN(C)C(O)(C#N)Cc1ccc([N+](=O)[O-])cc1 + F (hydrogen fluoride) → O=[N+]([O-])c1ccc(F)cc1 + CN(C)C(C)(O)C#N: ΔH 44 kJ/mol
  broken: C-C in CN(C)C(O)(C#N)Cc1ccc([N+](=O)[O-])cc1 436, F-H in F (hydrogen fluoride) 570
  formed: C-F in O=[N+]([O-])c1ccc(F)cc1 530, C-H in CN(C)C(C)(O)C#N 432